Electron affinities of radicals (computed, gas phase, 298.15 K, ±2 kJ/mol)

{"radical": "Cc1cccc2ccc(C[O])cc12", "anion": "Cc1cccc2ccc(C[O-])cc12", "electron_affinity_kj_per_mol": 219.4}
{"radical": "O=C1NC[C]1c1ccncc1", "anion": "O=C1NC[C-]1c1ccncc1", "electron_affinity_kj_per_mol": 228.3}
{"radical": "O=C1[N]CC1c1ccncc1", "anion": "O=C1[N-]CC1c1ccncc1", "electron_affinity_kj_per_mol": 305.8}